# Computed bond lengths and angles (isolated molecules, atoms numbered as in the SMILES, hydrogens last)

## Cl/C=C\C=N\Oc1ccccc1

bond: length (Å)
Cl1-C2: 1.722
C2=C3: 1.337
C3-C4: 1.445
C4=N5: 1.283
N5-O6: 1.390
O6-C7: 1.379
C7:C8: 1.391
C8:C9: 1.387
C9:C10: 1.392
C10:C11: 1.389
C11:C12: 1.393
C12:C7: 1.388

angle: value (degrees)
Cl1-C2-C3: 123.9
C2-C3-C4: 125.0
C3-C4-N5: 117.9
C4-N5-O6: 109.4
N5-O6-C7: 113.3
O6-C7-C8: 114.3
O6-C7-C12: 124.4
C8-C7-C12: 121.3
C7-C8-C9: 119.4
C8-C9-C10: 120.4
C9-C10-C11: 119.4
C10-C11-C12: 121.1
C11-C12-C7: 118.5

## O=[N+]([O-])/C=C/C=C\C=C/CO

bond: length (Å)
O1=N2: 1.226
N2-O3: 1.223
N2-C4: 1.450
C4=C5: 1.336
C5-C6: 1.444
C6=C7: 1.352
C7-C8: 1.449
C8=C9: 1.345
C9-C10: 1.495
C10-O11: 1.422

angle: value (degrees)
O1-N2-O3: 125.0
O1-N2-C4: 115.8
O3-N2-C4: 119.2
N2-C4-C5: 120.5
C4-C5-C6: 122.2
C5-C6-C7: 125.0
C6-C7-C8: 125.7
C7-C8-C9: 125.6
C8-C9-C10: 127.2
C9-C10-O11: 111.1

## O=[N+]([O-])/C=C/C=C\C=C\CO

bond: length (Å)
O1=N2: 1.223
N2-O3: 1.226
N2-C4: 1.449
C4=C5: 1.336
C5-C6: 1.443
C6=C7: 1.351
C7-C8: 1.448
C8=C9: 1.342
C9-C10: 1.493
C10-O11: 1.421

angle: value (degrees)
O1-N2-O3: 125.0
O1-N2-C4: 119.2
O3-N2-C4: 115.8
N2-C4-C5: 120.5
C4-C5-C6: 122.3
C5-C6-C7: 124.7
C6-C7-C8: 126.4
C7-C8-C9: 122.5
C8-C9-C10: 123.7
C9-C10-O11: 111.7